# Bond lengths and angles of O=C(O)N(C(=O)c1cc[nH]c1)c1onc2nccc(O)c12 (calculated, gas phase, atoms numbered as in the SMILES, hydrogens last)

bond     length (Å)
O1=C2    1.194
C2-O3    1.311
C2-N4    1.446
N4-C5    1.397
C5=O6    1.228
C5-C7    1.461
C7:C8    1.433
C8:C9    1.367
C9:N10   1.374
N10:C11  1.352
N4-C12   1.395
C12:O13  1.334
O13:N14  1.389
N14:C15  1.326
C15:N16  1.364
N16:C17  1.306
C17:C18  1.435
C18:C19  1.364
C19-O20  1.346
C19:C21  1.418
C11:C7   1.383
C21:C12  1.361
C21:C15  1.425

angle      value (degrees)
O1-C2-O3   125.6
O1-C2-N4   119.1
O3-C2-N4   115.3
C2-N4-C5   124.5
C2-N4-C12  113.9
C5-N4-C12  121.0
N4-C5-O6   119.9
N4-C5-C7   119.6
O6-C5-C7   120.5
C5-C7-C8   133.8
C5-C7-C11  119.1
C8-C7-C11  107.1
C7-C8-C9   106.8
C8-C9-N10  108.1